Computed isomers (gas phase, 298.15 K)

C13H26N2O2SSi (±0.04 eV)

isomer,enthalpy above the lowest of these (eV)
CN1COCC[C@H]1NC(=O)[C@@H]1CSC[C@@H]1[Si](C)(C)C,0.000
C[Si](C)(C)[C@H]1CO[C@]2(CO[C@@H]3CCSC3)NCN[C@H]12,0.830

C17H14BrN3O2S (±0.015 eV)

isomer,enthalpy above the lowest of these (eV)
CCc1cc2cccc(/C=N\c3scc(Br)c3C(=O)OC)c2nn1,0.109
CCc1cc2cccc(/C=N/c3scc(Br)c3C(=O)OC)c2nn1,0.000

C10H12N4O2S (±0.012 eV)

isomer,enthalpy above the lowest of these (eV)
N#C[C@H]1CCC[C@H](C(=O)c2ocnc2NN)S1,0.000
N#C[C@H]1CCC[C@@H](C(=O)c2ocnc2NN)S1,0.004

C5H12N2O3S2 (±0.01 eV)

isomer,enthalpy above the lowest of these (eV)
NS(=O)(=O)[C@H]1CSC[C@H]1CNO,0.166
NS(=O)(=O)[C@H]1CSC[C@@H]1CNO,0.000